## Enthalpies of isomers (calculated, gas phase, 298.15 K)

### C10H22 (±0.02 eV)

| isomer | ΔH relative to the lowest isomer listed (eV) |
| --- | --- |
| CCCCCCCC(C)C | 0.102 |
| CCC[C@H](C)CC(C)(C)C | 0.043 |
| CC(C)[C@H](C)CC(C)(C)C | 0.019 |
| CC(C)C[C@H](C)C(C)(C)C | 0.017 |
| CCCCCCC(C)(C)C | 0.011 |
| CC(C)CC(C)CC(C)C | 0.000 |

### C12H16 (±0.02 eV)

| isomer | ΔH relative to the lowest isomer listed (eV) |
| --- | --- |
| CC#C/C=C\[C@H]1C[C@@H]1C1CCC1 | 3.153 |
| C=CCCc1cccc(CC)c1 | 0.000 |

### C11H21NO2S2 (±0.011 eV)

| isomer | ΔH relative to the lowest isomer listed (eV) |
| --- | --- |
| CS(=O)(=O)[C@H]1CCCS[C@H]2NCCC[C@H]2C1 | 0.171 |
| CS(=O)(=O)[C@H]1CCCS[C@H]2NCCC[C@@H]2C1 | 0.084 |
| CS(=O)(=O)[C@H]1CCCS[C@@H]2NCCC[C@H]2C1 | 0.037 |
| CS(=O)(=O)[C@H]1CCCS[C@@H]2NCCC[C@@H]2C1 | 0.000 |

### C8H10F2O2 (±0.01 eV)

| isomer | ΔH relative to the lowest isomer listed (eV) |
| --- | --- |
| O=C(O)C/C=C\[C@H]1C[C@H]1C(F)F | 0.070 |
| O=C(O)C/C=C\[C@H]1C[C@@H]1C(F)F | 0.021 |
| O=C(O)C/C=C/[C@H]1C[C@@H]1C(F)F | 0.009 |
| O=C(O)C/C=C/[C@H]1C[C@H]1C(F)F | 0.000 |

### C12H23N (±0.01 eV)

| isomer | ΔH relative to the lowest isomer listed (eV) |
| --- | --- |
| CC(C)CNC1C[C@H]2CCC[C@@H]2C1 | 0.363 |
| CC(C)CN[C@H]1C[C@@H]2CCC[C@@H]2C1 | 0.013 |
| CC(C)CN[C@@H]1C[C@@H]2CCC[C@@H]2C1 | 0.000 |

### C10H9NO4 (±0.011 eV)

| isomer | ΔH relative to the lowest isomer listed (eV) |
| --- | --- |
| Cc1ccc(C(=O)O)cc1C(=O)/C=N\O | 0.122 |
| Cc1ccc(C(=O)O)cc1C(=O)/C=N/O | 0.000 |

### C8H12O2 (±0.009 eV)

| isomer | ΔH relative to the lowest isomer listed (eV) |
| --- | --- |
| C=C(/C=C\OC(C)=O)CC | 0.058 |
| C=C(/C=C/OC(C)=O)CC | 0.000 |

### C8H12N4O7S (±0.013 eV)

| isomer | ΔH relative to the lowest isomer listed (eV) |
| --- | --- |
| CC[C@]1(NS(=O)(=O)c2nnno2)COCO[C@@H]1C(=O)O | 0.028 |
| CC[C@]1(NS(=O)(=O)c2nnno2)COCO[C@H]1C(=O)O | 0.000 |